Relaxed molecules: calculated positions (Å); atoms in the order of the SMILES, hydrogens last

C=CO[C@@H](C=C)/C=C\[N+](=O)[O-]:

20
C=CO[C@@H](C=C)/C=C\[N+](=O)[O-]
C 2.432 0.933 0.408
C 1.558 1.103 1.399
O 0.303 0.594 1.509
C -0.132 -0.231 0.441
C -1.374 -0.963 0.868
C -1.992 -0.778 2.031
C -0.457 0.643 -0.741
C -0.496 0.361 -2.041
N -0.151 -0.933 -2.596
O -0.033 -0.982 -3.812
O 0.003 -1.884 -1.837
H 2.238 0.343 -0.474
H 3.397 1.408 0.496
H 1.787 1.704 2.267
H 0.643 -0.957 0.191
H -1.745 -1.668 0.138
H -2.882 -1.342 2.270
H -1.619 -0.078 2.762
H -0.730 1.656 -0.471
H -0.751 1.069 -2.811

Double bonds: C1=C2, C5=C6, C7=C8, N9=O10

Cl/C=C/OCCl:

10
Cl/C=C/OCCl
Cl -0.617 -0.433 -2.990
C -0.402 -0.300 -1.285
C 0.634 0.383 -0.802
O 0.924 0.599 0.511
C -0.010 0.194 1.450
Cl -0.010 -1.578 1.711
H -1.138 -0.820 -0.696
H 1.368 0.842 -1.446
H 0.272 0.643 2.392
H -1.021 0.469 1.155

Double bond: C2=C3